# Calculated bond strengths (gas phase, 298.15 K, from a machine-learned potential, ±0.5 kcal/mol)

## N#CC1CC(S)CCC1=O

| bond | radicals formed | bond dissociation enthalpy (kcal/mol) |
| --- | --- | --- |
| C-S | N#CC1C[CH]CCC1=O + sulfanyl radical, [SH] | 74.3 |
| C-H | N#C[C]1CC(S)CCC1=O + hydrogen atom, [H] | 87.3 |
| S-H | N#CC1CC([S])CCC1=O + hydrogen atom, [H] | 88.0 |
| C-H | N#CC1CC(S)C[CH]C1=O + hydrogen atom, [H] | 92.3 |
| C-H | N#CC1C[C](S)CCC1=O + hydrogen atom, [H] | 94.0 |
| C-H | N#CC1CC(S)[CH]CC1=O + hydrogen atom, [H] | 98.9 |
| C-H | N#CC1[CH]C(S)CCC1=O + hydrogen atom, [H] | 99.6 |
| C-C | [C]#N + O=C1[CH]CC(S)CC1 | 109.2 |

## CCC(F)Cl

| bond | radicals formed | bond dissociation enthalpy (kcal/mol) |
| --- | --- | --- |
| C-Cl | CC[CH]F + chlorine atom, [Cl] | 86.1 |
| C-C | methyl radical, [CH3] + [CH2]C(F)Cl | 91.1 |
| C-C | ethyl radical, [CH2]C + F[CH]Cl | 92.2 |
| C-H | CC[C](F)Cl + hydrogen atom, [H] | 98.2 |
| C-H | C[CH]C(F)Cl + hydrogen atom, [H] | 99.1 |
| C-H | [CH2]CC(F)Cl + hydrogen atom, [H] | 101.9 |
| C-F | CC[CH]Cl + fluorine atom, [F] | 112.4 |